# Reaction thermochemistry (computed, gas phase, 298.15 K, ±0.6 kcal/mol)

| reaction | reaction enthalpy (kcal/mol) |
| --- | --- |
| COC1COC(N)C1 + hydrogen bromide, Br -> COC1COC(Br)C1 + ammonia, N | -0.5 |
| N#CC1CC(OCCl)CO1 + hydrogen chloride, Cl -> COC1COC(C#N)C1 + chlorine, ClCl | 31.6 |
| COC1(Cl)COC(C=O)C1 + hydrogen chloride, Cl -> COC1COC(C=O)C1 + chlorine, ClCl | 31.7 |
| COC1COC(Cl)(CN)C1 + hydrogen chloride, Cl -> COC1COC(CN)C1 + chlorine, ClCl | 36.4 |
| COC1CC(CO)OC1Cl + hydrogen chloride, Cl -> COC1COC(CO)C1 + chlorine, ClCl | 34.6 |
| COC1C=COC1 + hydrogen chloride, Cl -> COC1COC(Cl)C1 | -15.1 |
| COC1CC(O)OC1Cl + hydrogen chloride, Cl -> COC1COC(O)C1 + chlorine, ClCl | 33.9 |
| COC1COC(OC)C1Cl + hydrogen chloride, Cl -> COC1COC(OC)C1 + chlorine, ClCl | 28.0 |
| COC1COC(Cl)(SC)C1 + hydrogen chloride, Cl -> COC1COC(SC)C1 + chlorine, ClCl | 31.5 |
| COOC1C=CCO1 + water, O -> COOC1CC(O)CO1 | -11.6 |
| ClCOOC1CCCO1 + hydrogen chloride, Cl -> COOC1CCCO1 + chlorine, ClCl | 30.6 |
| CS(=O)(=O)C1CCOC1Cl + hydrogen chloride, Cl -> CS(=O)(=O)C1CCOC1 + chlorine, ClCl | 32.8 |